Vibrations, calculated (isolated molecules, harmonic)

**OB(O)Oc1nccc2ccc(F)cc12, C9H7BFNO3**

Frequencies (harmonic, cm-1): 50, 69, 120, 122, 173, 238, 245, 325, 346, 382, 434, 435, 473, 518, 525, 536, 539, 587, 660, 678, 699, 725, 768, 792, 806, 833, 850, 860, 908, 916, 967, 972, 981, 1033, 1082, 1115, 1153, 1168, 1224, 1233, 1273, 1304, 1353, 1404, 1421, 1427, 1467, 1481, 1498, 1552, 1624, 1643, 1683, 3193, 3195, 3212, 3216, 3233, 3555, 3887
Zero-point energy: 98.9 kcal/mol
Entropy at 298.15 K (vibrations below 60 cm^-1 counted as 60): 448.8 J/(mol K)
Rotational constants (GHz): 1.000, 0.421, 0.296

**CCOc1cc(F)c([C@H](C=O)C(N)=O)nn1, C9H10FN3O3**

Frequencies (harmonic, cm-1): 37, 41, 50, 87, 102, 103, 113, 165, 186, 224, 227, 266, 290, 309, 365, 388, 394, 435, 476, 514, 531, 596, 614, 655, 679, 712, 759, 778, 783, 797, 820, 892, 905, 953, 971, 1005, 1048, 1071, 1139, 1151, 1176, 1187, 1194, 1207, 1231, 1305, 1315, 1364, 1387, 1394, 1398, 1426, 1463, 1489, 1495, 1507, 1530, 1591, 1615, 1671, 1753, 1779, 2997, 3054, 3057, 3067, 3112, 3136, 3143, 3235, 3484, 3693
Zero-point energy: 121.6 kcal/mol
Entropy at 298.15 K (vibrations below 60 cm^-1 counted as 60): 524.0 J/(mol K)
Rotational constants (GHz): 1.040, 0.285, 0.247

**CNc1nc(/C(=N/O[C@H](C)c2ccc(O)cc2)S(N)(=O)=O)c(O)[nH]1, C13H17N5O5S**

Frequencies (harmonic, cm-1): 14, 18, 36, 40, 42, 47, 66, 88, 115, 138, 158, 177, 211, 214, 225, 234, 244, 248, 258, 262, 280, 304, 336, 354, 365, 381, 407, 419, 426, 436, 442, 463, 495, 508, 526, 561, 577, 591, 606, 618, 645, 668, 677, 708, 726, 732, 741, 748, 774, 782, 831, 845, 847, 899, 912, 959, 982, 988, 1017, 1030, 1033, 1063, 1087, 1116, 1117, 1154, 1160, 1162, 1178, 1192, 1197, 1204, 1228, 1246, 1256, 1289, 1314, 1318, 1347, 1366, 1382, 1401, 1414, 1427, 1434, 1465, 1475, 1491, 1503, 1508, 1518, 1524, 1556, 1558, 1582, 1622, 1648, 1656, 1667, 1672, 3014, 3028, 3049, 3089, 3136, 3138, 3148, 3164, 3169, 3188, 3207, 3404, 3470, 3596, 3610, 3675, 3845
Zero-point energy: 198.6 kcal/mol
Entropy at 298.15 K (vibrations below 60 cm^-1 counted as 60): 675.1 J/(mol K)
Rotational constants (GHz): 0.301, 0.140, 0.117